# Reaction energies (calculated, isolated molecules, 298.15 K, ±3 kJ/mol)

reaction                             reaction enthalpy (kJ/mol)  ΔG (kJ/mol)
CC(CO)c1nnsn1 + C ⇌ CCO + CCc1nnsn1  22.4                        9.5